Electron affinities of radicals, calculated (gas phase, 298.15 K, ±0.02 eV):

{"radical": "CCC1=Cc2cccc(C#N)c2[N]1", "anion": "CCc1cc2cccc(C#N)c2[n-]1", "electron_affinity_ev": 3.017}
{"radical": "COC(=O)[CH]C1(CO)CCCCS1", "anion": "COC(=O)[CH-]C1(CO)CCCCS1", "electron_affinity_ev": 2.212}
{"radical": "COC(O)([CH]C(=O)O)CCCO", "anion": "COC(O)([CH-]C(=O)O)CCCO", "electron_affinity_ev": 2.343}
{"radical": "COC(O)(CCCO)CC([O])=O", "anion": "COC(O)(CCCO)CC(=O)[O-]", "electron_affinity_ev": 4.039}
{"radical": "O=C([CH]c1ccccc1)Cc1ccco1", "anion": "O=C([CH-]c1ccccc1)Cc1ccco1", "electron_affinity_ev": 2.209}
{"radical": "O=C([CH]c1ccco1)Cc1ccccc1", "anion": "O=C([CH-]c1ccco1)Cc1ccccc1", "electron_affinity_ev": 1.899}
{"radical": "[CH2]C(=O)CC(=O)C(=O)Cc1ccc(C#N)cc1", "anion": "[CH2-]C(=O)CC(=O)C(=O)Cc1ccc(C#N)cc1", "electron_affinity_ev": 2.952}
{"radical": "CC(=O)[CH]C(=O)C(=O)Cc1ccc(C#N)cc1", "anion": "CC(=O)[CH-]C(=O)C(=O)Cc1ccc(C#N)cc1", "electron_affinity_ev": 3.614}
{"radical": "CC(=O)CC(=O)C(=O)[CH]c1ccc(C#N)cc1", "anion": "CC(=O)CC(=O)C(=O)[CH-]c1ccc(C#N)cc1", "electron_affinity_ev": 3.228}
{"radical": "[O]Cc1ccc2ccc(O)nc2c1", "anion": "[O-]Cc1ccc2ccc(O)nc2c1", "electron_affinity_ev": 2.324}
{"radical": "[O]c1ccc2ccc(CO)cc2n1", "anion": "[O-]c1ccc2ccc(CO)cc2n1", "electron_affinity_ev": 3.079}
{"radical": "COC[N]C(=O)NCBr", "anion": "COC[N-]C(=O)NCBr", "electron_affinity_ev": 3.252}
{"radical": "[O]Cc1ccc2cc(C(F)(F)F)oc2c1", "anion": "[O-]Cc1ccc2cc(C(F)(F)F)oc2c1", "electron_affinity_ev": 2.472}